# Geometry of CNc1nc(NCNC(C)=O)c(N)nc1Nc1cnccn1, C12H17N9O, computed (gas phase, Å, at the energy minimum)

Rotational constants (GHz): 0.555, 0.136, 0.123

39
CNc1nc(NCNC(C)=O)c(N)nc1Nc1cnccn1 C12H17N9O
C -2.203 -2.361 1.098
N -1.286 -2.180 -0.012
C -0.822 -0.894 -0.267
N -1.373 0.135 0.372
C -0.941 1.359 0.078
N -1.523 2.459 0.701
C -2.440 2.199 1.789
N -1.842 1.554 2.940
C -0.935 2.249 3.684
C -0.173 1.449 4.709
O -0.751 3.443 3.518
C 0.069 1.558 -0.875
N 0.547 2.842 -1.129
N 0.613 0.533 -1.515
C 0.181 -0.687 -1.224
N 0.692 -1.805 -1.890
C 1.793 -1.843 -2.728
C 2.900 -0.980 -2.609
N 3.959 -1.107 -3.394
C 3.930 -2.087 -4.305
C 2.844 -2.936 -4.413
N 1.770 -2.822 -3.629
H -1.786 -2.031 2.054
H -2.455 -3.416 1.165
H -3.111 -1.795 0.914
H -0.541 -2.860 -0.034
H -0.850 3.177 0.938
H -3.241 1.563 1.429
H -2.842 3.155 2.109
H -1.767 0.552 2.909
H -0.050 2.052 5.603
H -0.665 0.512 4.959
H 0.818 1.233 4.310
H -0.185 3.534 -1.191
H 1.140 2.859 -1.945
H 0.002 -2.500 -2.143
H 2.909 -0.189 -1.876
H 4.792 -2.192 -4.949
H 2.826 -3.731 -5.147